Calculated electron affinities of radicals (isolated molecules, 298.15 K, from a machine-learned potential, ±0.03 eV)

radical	anion	electron affinity (eV)
CC(=O)CC(=O)c1cccc(C[O])c1	CC(=O)CC(=O)c1cccc(C[O-])c1	2.555
[CH2]C(=O)CC(=O)c1cccc(CO)c1	[CH2-]C(=O)CC(=O)c1cccc(CO)c1	2.569
CP(C)(=O)c1cccc([S])c1	CP(C)(=O)c1cccc([S-])c1	2.713
CC(=O)[CH]C(=O)c1cccc(CO)c1	CC(=O)[CH-]C(=O)c1cccc(CO)c1	3.069